## Computed bond lengths and angles (gas phase, atoms numbered as in the SMILES, hydrogens last)

### CCn1nnc(C(=O)F)n1

bond	length (Å)
C1-C2	1.516
C2-N3	1.456
N3:N4	1.326
N4:N5	1.307
N5:C6	1.348
C6-C7	1.474
C7=O8	1.181
C7-F9	1.335
C6:N10	1.330
N10:N3	1.313
C1-H11	1.088
C1-H12	1.087
C1-H13	1.088
C2-H14	1.086
C2-H15	1.087

angle	value (degrees)
C1-C2-N3	111.1
C2-N3-N4	122.6
C2-N3-N10	123.1
N4-N3-N10	114.3
N3-N4-N5	106.2
N4-N5-C6	105.6
N5-C6-C7	125.0
N5-C6-N10	112.9
C7-C6-N10	122.1
C6-C7-O8	126.8
C6-C7-F9	111.0
O8-C7-F9	122.3
C6-N10-N3	101.0

### CCn1nnc(C(=O)Oc2nn[nH]n2)c1OC

bond	length (Å)
C1-C2	1.518
C2-N3	1.451
N3:N4	1.356
N4:N5	1.290
N5:C6	1.369
C6-C7	1.455
C7=O8	1.201
C7-O9	1.371
O9-C10	1.350
C10:N11	1.345
N11:N12	1.310
N12:N13	1.318
N13:N14	1.323
C6:C15	1.389
C15-O16	1.328
O16-C17	1.439
C15:N3	1.344
N14:C10	1.320
C1-H18	1.088
C1-H19	1.088
C1-H20	1.088
C2-H21	1.088
C2-H22	1.087
N13-H23	1.005
C17-H24	1.083
C17-H25	1.084
C17-H26	1.089

angle	value (degrees)
C1-C2-N3	111.6
C2-N3-N4	121.3
C2-N3-C15	127.9
N4-N3-C15	110.7
N3-N4-N5	107.8
N4-N5-C6	109.4
N5-C6-C7	122.3
N5-C6-C15	107.6
C7-C6-C15	129.9
C6-C7-O8	126.6
C6-C7-O9	110.8
O8-C7-O9	122.6
C7-O9-C10	114.7
O9-C10-N11	122.9

### CCn1nnc([C@](C)(Cl)CF)n1

bond	length (Å)
C1-C2	1.517
C2-N3	1.453
N3:N4	1.319
N4:N5	1.310
N5:C6	1.349
C6-C7	1.492
C7-C8	1.515
C7-Cl9	1.808
C7-C10	1.521
C10-F11	1.384
C6:N12	1.328
N12:N3	1.322
C1-H13	1.088
C1-H14	1.088
C1-H15	1.088
C2-H16	1.087
C2-H17	1.086
C8-H18	1.088
C8-H19	1.086
C8-H20	1.088
C10-H21	1.088
C10-H22	1.087

angle	value (degrees)
C1-C2-N3	111.1
C2-N3-N4	122.8
C2-N3-N12	123.1
N4-N3-N12	114.1
N3-N4-N5	106.2
N4-N5-C6	106.0
N5-C6-C7	123.7
N5-C6-N12	112.4
C7-C6-N12	123.9
C6-C7-C8	112.3
C6-C7-Cl9	107.7
C6-C7-C10	110.7
C8-C7-Cl9	108.9
C8-C7-C10	112.1

### CCn1nnc(C[C@H](C)Cc2coc(CC(=O)c3nnno3)n2)n1

bond	length (Å)
C1-C2	1.516
C2-N3	1.453
N3:N4	1.316
N4:N5	1.314
N5:C6	1.353
C6-C7	1.486
C7-C8	1.535
C8-C9	1.523
C8-C10	1.538
C10-C11	1.491
C11:C12	1.353
C12:O13	1.371
O13:C14	1.348
C14-C15	1.481
C15-C16	1.512
C16=O17	1.203
C16-C18	1.500
C18:N19	1.296
N19:N20	1.379
N20:N21	1.250
N21:O22	1.416
C14:N23	1.290
C6:N24	1.331
N24:N3	1.324
N23:C11	1.398
O22:C18	1.321
C1-H25	1.087
C1-H26	1.088
C1-H27	1.088
C2-H28	1.086
C2-H29	1.087
C7-H30	1.091
C7-H31	1.090
C8-H32	1.094
C9-H33	1.090
C9-H34	1.090
C9-H35	1.089
C10-H36	1.090
C10-H37	1.091
C12-H38	1.074
C15-H39	1.091
C15-H40	1.090

angle	value (degrees)
C1-C2-N3	111.2
C2-N3-N4	122.7
C2-N3-N24	123.1
N4-N3-N24	114.1
N3-N4-N5	106.1
N4-N5-C6	106.4
N5-C6-C7	124.3
N5-C6-N24	111.7
C7-C6-N24	124.0
C6-C7-C8	113.4
C7-C8-C9	109.7
C7-C8-C10	112.1
C9-C8-C10	112.0
C8-C10-C11	114.1

### CCn1nnc(CCP(C)C)n1

bond	length (Å)
C1-C2	1.517
C2-N3	1.452
N3:N4	1.318
N4:N5	1.312
N5:C6	1.352
C6-C7	1.487
C7-C8	1.532
C8-P9	1.849
P9-C10	1.840
P9-C11	1.838
C6:N12	1.329
N12:N3	1.325
C1-H13	1.088
C1-H14	1.088
C1-H15	1.088
C2-H16	1.086
C2-H17	1.087
C7-H18	1.089
C7-H19	1.090
C8-H20	1.093
C8-H21	1.092
C10-H22	1.090
C10-H23	1.089
C10-H24	1.091
C11-H25	1.091
C11-H26	1.089
C11-H27	1.089

angle	value (degrees)
C1-C2-N3	111.2
C2-N3-N4	122.7
C2-N3-N12	123.2
N4-N3-N12	114.0
N3-N4-N5	106.1
N4-N5-C6	106.3
N5-C6-C7	123.4
N5-C6-N12	112.0
C7-C6-N12	124.6
C6-C7-C8	112.1
C7-C8-P9	114.6
C8-P9-C10	101.6
C8-P9-C11	97.4
C10-P9-C11	98.2

### CCn1nnc(O)c1C#Cc1ccc(C)cn1

bond	length (Å)
C1-C2	1.518
C2-N3	1.453
N3:N4	1.324
N4:N5	1.319
N5:C6	1.340
C6-O7	1.341
C6:C8	1.383
C8-C9	1.405
C9#C10	1.211
C10-C11	1.430
C11:C12	1.398
C12:C13	1.384
C13:C14	1.394
C14-C15	1.500
C14:C16	1.394
C16:N17	1.333
C8:N3	1.366
N17:C11	1.340
C1-H18	1.088
C1-H19	1.088
C1-H20	1.088
C2-H21	1.089
C2-H22	1.087
O7-H23	0.963
C12-H24	1.080
C13-H25	1.082
C15-H26	1.090
C15-H27	1.090
C15-H28	1.088
C16-H29	1.084

angle	value (degrees)
C1-C2-N3	111.6
C2-N3-N4	121.0
C2-N3-C8	127.4
N4-N3-C8	111.5
N3-N4-N5	107.8
N4-N5-C6	108.3
N5-C6-O7	123.1
N5-C6-C8	109.8
O7-C6-C8	127.1
C6-C8-C9	133.8
C6-C8-N3	102.6
C9-C8-N3	123.6
C8-C9-C10	176.9
C9-C10-C11	179.1